Reaction energies (computed, gas phase, 298.15 K, from a machine-learned potential, ±0.6 kcal/mol)

| reaction | type | ΔH (kcal/mol) | ΔG (kcal/mol) | log10 K |
| --- | --- | --- | --- | --- |
| O=C(C1CO1)C(F)(F)F + water (O) = O=C(C(O)CO)C(F)(F)F | opening of the epoxide with water | -25.4 | -14.2 | 10.4 |
| O=C(C1CO1)C(F)(F)F + chlorine (ClCl) = O=C(C1OC1Cl)C(F)(F)F + hydrogen chloride (Cl) | chlorination of a saturated carbon | -28.9 | -28.2 | 20.7 |
| O=C(C1CO1)C(F)(F)F + hydrogen cyanide (C#N) = N#CC(O)(C1CO1)C(F)(F)F | addition of hydrogen cyanide to the carbonyl group | -16.1 | -4.1 | 3.0 |
| O=C(C1CO1)C(F)(F)F + water (O) = OC(O)(C1CO1)C(F)(F)F | hydration of the carbonyl group | -15.4 | -2.9 | 2.1 |
| O=C(C1CO1)C(F)(F)F + chlorine (ClCl) = O=C(C(F)(F)F)C1(Cl)CO1 + hydrogen chloride (Cl) | chlorination of a saturated carbon | -25.3 | -24.5 | 18.0 |
| O=C(C1CO1)C(F)(F)F + methylamine (CN) = CN=C(C1CO1)C(F)(F)F + water (O) | imine formation with methylamine | -4.4 | -2.9 | 2.1 |
| O=C(C1CO1)C(F)(F)F + hydrogen ([H][H]) = OC(C1CO1)C(F)(F)F | hydrogenation of the C=O bond | -26.7 | -17.2 | 12.6 |
| O=C(C1CO1)C(F)(F)F + methane (C) = acetyloxirane (CC(=O)C1CO1) + fluoroform (FC(F)F) | exchange of groups with methane | -5.4 | -7.0 | 5.2 |
| O=C(C1CO1)C1CO1 + hydroxylamine (NO) = ON=C(C1CO1)C1CO1 + water (O) | oxime formation | -12.1 | -10.6 | 7.7 |
| O=C(C1CO1)C1CO1 + methylamine (CN) = CN=C(C1CO1)C1CO1 + water (O) | imine formation with methylamine | -1.9 | -0.1 | 0.1 |
| O=C(C1CO1)C1CO1 + water (O) = O=C(C(O)CO)C1CO1 | opening of the epoxide with water | -26.8 | -15.3 | 11.2 |
| O=C(C1CO1)C1CO1 + methane (C) = methyloxirane (CC1CO1) + formyloxirane (O=CC1CO1) | exchange of groups with methane | 5.5 | 3.5 | -2.5 |
| O=C(C1CO1)C1CO1 + methanol (CO) = COC(O)(C1CO1)C1CO1 | addition of methanol to the carbonyl group | -13.3 | 0.2 | -0.2 |
| O=C(C1CO1)C1CO1 + water (O) = OC(O)(C1CO1)C1CO1 | hydration of the carbonyl group | -10.9 | 1.8 | -1.3 |
| O=C(C1CO1)C1CO1 + hydrogen cyanide (C#N) = N#CC(O)(C1CO1)C1CO1 | addition of hydrogen cyanide to the carbonyl group | -13.2 | -1.6 | 1.2 |
| O=C(C1CO1)C1CO1 + chlorine (ClCl) = O=C(C1CO1)C1OC1Cl + hydrogen chloride (Cl) | chlorination of a saturated carbon | -29.9 | -29.3 | 21.5 |